**Vibrations of NC(=O)/C=C/C=N\F, C4H5FN2O (calculated, gas phase, harmonic)**

Frequencies (harmonic, cm-1): 43, 109, 113, 154, 164, 257, 346, 463, 473, 577, 634, 720, 728, 871, 890, 923, 935, 1012, 1083, 1162, 1235, 1306, 1312, 1392, 1630, 1649, 1696, 1769, 3160, 3177, 3227, 3614, 3755
Zero-point energy: 58.0 kcal/mol
Entropy at 298.15 K (vibrations below 60 cm^-1 counted as 60): 383.7 J/(mol K)
Rotational constants (GHz): 6.355, 0.848, 0.748